Calculated geometry and vibrations of Nc1ccc(S)c(Sc2ncnc3c[nH]cc23)c1, C12H10N4S2 (gas phase, Å, at the energy minimum)

28
Nc1ccc(S)c(Sc2ncnc3c[nH]cc23)c1 C12H10N4S2
N -1.604 1.875 3.384
C -0.767 0.924 2.795
C 0.611 0.943 3.026
C 1.445 0.031 2.402
C 0.947 -0.921 1.508
S 2.114 -1.997 0.750
C -0.431 -0.919 1.246
S -1.175 -2.076 0.139
C -0.608 -1.534 -1.444
N -0.736 -2.448 -2.372
C -0.373 -2.123 -3.654
N 0.116 -0.997 -4.092
C 0.255 -0.040 -3.130
C 0.716 1.256 -3.256
N 0.635 1.814 -2.012
C 0.148 0.951 -1.083
C -0.104 -0.243 -1.751
C -1.271 -0.015 1.899
H -1.271 2.226 4.266
H -2.567 1.590 3.449
H 1.030 1.670 3.711
H 2.505 0.048 2.616
H 1.216 -2.869 0.271
H -0.512 -2.918 -4.374
H 1.076 1.802 -4.108
H 0.906 2.757 -1.800
H 0.030 1.249 -0.058
H -2.329 -0.036 1.673

Frequencies (harmonic, cm-1): 23, 39, 54, 108, 123, 190, 209, 215, 222, 251, 266, 273, 284, 332, 372, 389, 448, 452, 461, 504, 554, 570, 590, 601, 620, 641, 654, 657, 666, 686, 706, 721, 778, 803, 833, 843, 885, 902, 912, 935, 962, 963, 987, 1059, 1088, 1112, 1142, 1147, 1160, 1171, 1242, 1269, 1272, 1307, 1318, 1360, 1382, 1396, 1438, 1447, 1492, 1508, 1530, 1565, 1606, 1631, 1646, 1669, 2676, 3174, 3179, 3191, 3193, 3286, 3289, 3566, 3667, 3672
Zero-point energy: 536 kJ/mol
Entropy at 298.15 K (vibrations below 60 cm^-1 counted as 60): 518.5 J/(mol K)
Rotational constants (GHz): 0.579, 0.271, 0.246